Deprotonation enthalpies, calculated (isolated molecules, 298.15 K, from a machine-learned potential, ±0.6 kcal/mol)

CC(C)OC(=O)C[SiH3]

ion formed	atom	deprotonation enthalpy (kcal/mol)
CC(C)OC(=O)[CH-][SiH3]	C	356.5

CC(C)OC(=O)C[Si](C)(C)C

ion formed	atom	deprotonation enthalpy (kcal/mol)
CC(C)OC(=O)[CH-][Si](C)(C)C	C	360.5

CC(C)OC(=O)Cc1ccc(C#N)cc1

ion formed	atom	deprotonation enthalpy (kcal/mol)
CC(C)OC(=O)[CH-]c1ccc(C#N)cc1	C	338.3

CC(C)OC(=O)Cc1ccc(C(F)(F)F)cc1

ion formed	atom	deprotonation enthalpy (kcal/mol)
CC(C)OC(=O)[CH-]c1ccc(C(F)(F)F)cc1	C	342.7

CC(C)OC(=O)Cc1ccc(F)cc1

ion formed	atom	deprotonation enthalpy (kcal/mol)
CC(C)OC(=O)[CH-]c1ccc(F)cc1	C	350.8

CC(C)OC(=O)Cc1ccc(N)cc1

ion formed	atom	deprotonation enthalpy (kcal/mol)
CC(C)OC(=O)[CH-]c1ccc(N)cc1	C	356.7
CC(C)OC(=O)Cc1ccc([NH-])cc1	N	363.4

CC(C)OC(=O)Cc1ccc([N+](=O)[O-])cc1

ion formed	atom	deprotonation enthalpy (kcal/mol)
CC(C)OC(=O)[CH-]c1ccc([N+](=O)[O-])cc1	C	334.6

CC(C)OC(=O)Cc1ccco1

ion formed	atom	deprotonation enthalpy (kcal/mol)
CC(C)OC(=O)[CH-]c1ccco1	C	354.9